**Deprotonation enthalpies of CN(C)c1cc(Cl)n[nH]1 (computed, gas phase, 298.15 K, ±0.02 eV)**

| ion formed | atom | deprotonation enthalpy (eV) |
| --- | --- | --- |
| CN(C)c1cc(Cl)n[n-]1 | N | 14.901 |